Bond dissociation enthalpies of O=CC1CC(=O)N(F)C1, calculated (gas phase, 298.15 K, machine-learned potential, ±0.02 eV):

bond: radicals formed; bond dissociation enthalpy (eV)
C-H: O=CC1[CH]C(=O)N(F)C1 + [H] (hydrogen atom); 4.139
C-H: O=CC1[CH]N(F)C(=O)C1 + [H] (hydrogen atom); 4.132
C-H: O=[C]C1CC(=O)N(F)C1 + [H] (hydrogen atom); 3.909
C-H: O=C[C]1CC(=O)N(F)C1 + [H] (hydrogen atom); 3.863
C-C: [CH]=O (formyl radical) + O=C1C[CH]CN1F; 3.505
F-N: O=CC1C[N]C(=O)C1 + [F] (fluorine atom); 3.036